## Acidities, computed (isolated molecules, 298.15 K, from a machine-learned potential, ±0.5 kcal/mol)

### CC(=O)CCCC=O

ion formed: atom | deprotonation enthalpy (kcal/mol)
CC(=O)CC[CH-]C=O: C | 357.5
CC(=O)[CH-]CCC=O: C | 358.9
[CH2-]C(=O)CCCC=O: C | 361.4

### CC(=O)NCCC=O

CC(=O)NC[CH-]C=O: C | 350.7
CC(=O)[N-]CCC=O: N | 354.5
[CH2-]C(=O)NCCC=O: C | 373.1